Isomers, computed (isolated molecules, 298.15 K, from a machine-learned potential, ±0.3 kcal/mol):

C18H27N5O

isomer                                             enthalpy above the lowest of these (kcal/mol)
O=C(N[C@@H]1CCCNC1)[C@]12CCc3nccnc3C[C@@H]1CCCN2   0.0
O=C(N[C@@H]1CCCNC1)[C@]12CCc3nccnc3C[C@H]1CCCN2    3.6
O=C(N[C@@H]1CCCNC1)[C@@]12CCc3nccnc3C[C@H]1CCCN2   4.7
O=C(N[C@@H]1CCCNC1)[C@@]12CCc3nccnc3C[C@@H]1CCCN2  6.6

C14H18N3O2P

isomer                                        enthalpy above the lowest of these (kcal/mol)
CCO/C(=N/OP(C)C)[C@H]1C[C@@](C#N)(CC#CC#N)C1  0.0
CCO/C(=N/OP(C)C)[C@H]1C[C@](C#N)(CC#CC#N)C1   1.8
CCO/C(=N\OP(C)C)[C@H]1C[C@@](C#N)(CC#CC#N)C1  5.4
CCO/C(=N\OP(C)C)[C@H]1C[C@](C#N)(CC#CC#N)C1   5.6

C9H17NO3Si

isomer                                   enthalpy above the lowest of these (kcal/mol)
CC(=O)N[C@@H]1COC(=O)[C@H]1[Si](C)(C)C   0.0
CC(=O)N[C@@H]1COC(=O)[C@@H]1[Si](C)(C)C  1.0